Reaction enthalpies from bond strengths (computed, gas phase, 298.15 K, bond dissociation enthalpies in kcal/mol, machine-learned potential, ±0.5 kcal/mol)

O=C1CC(Br)CN1F + hydrogen, [H][H] -> O=C1CCCN1F + hydrogen bromide, Br; broken C-Br in O=C1CC(Br)CN1F 67.8, H-H in hydrogen, [H][H] 104.1; formed C-H in O=C1CCCN1F 99.4, Br-H in hydrogen bromide, Br 87.2; ΔH 171.9 - 186.6 = -14.7 kcal/mol

O=C1CC(Br)CN1O + methane, C -> bromomethane, CBr + O=C1CCCN1O; broken Br-C in O=C1CC(Br)CN1O 67.7, C-H in methane, C 104.7; formed Br-C in bromomethane, CBr 70.2, C-H in O=C1CCCN1O 99.1; ΔH 172.4 - 169.3 = 3.1 kcal/mol

O=C1CC(Br)CN1S + ammonia, N -> NS + O=C1CC(Br)CN1; broken S-N in O=C1CC(Br)CN1S 71.1, N-H in ammonia, N 107.2; formed S-N in NS 66.6, N-H in O=C1CC(Br)CN1 108.3; ΔH 178.3 - 174.9 = 3.4 kcal/mol

O=C1CC(Br)CN1c1ccccc1 + hydrogen chloride, Cl -> O=C1CC(Cl)(Br)CN1c1ccccc1 + hydrogen, [H][H]; broken C-H in O=C1CC(Br)CN1c1ccccc1 97.0, Cl-H in hydrogen chloride, Cl 103.0; formed C-Cl in O=C1CC(Cl)(Br)CN1c1ccccc1 78.1, H-H in hydrogen, [H][H] 104.1; ΔH 200.0 - 182.2 = 17.8 kcal/mol

O=C1CC(C(F)(F)F)CN1F + chloromethane, CCl -> methane, C + O=C1CC(Cl)(C(F)(F)F)CN1F; broken H-C in O=C1CC(C(F)(F)F)CN1F 100.6, C-Cl in chloromethane, CCl 83.6; formed H-C in methane, C 104.7, C-Cl in O=C1CC(Cl)(C(F)(F)F)CN1F 79.5; ΔH 184.2 - 184.2 = 0.0 kcal/mol